# Vibrations (computed, isolated molecules, harmonic)

## CCc1nnnn1P(C)C, C5H11N4P

Frequencies (harmonic, cm-1): 40, 62, 103, 146, 168, 191, 205, 214, 246, 277, 300, 410, 418, 472, 672, 701, 719, 732, 760, 791, 839, 888, 913, 980, 988, 1003, 1058, 1086, 1099, 1121, 1189, 1282, 1320, 1322, 1335, 1358, 1415, 1453, 1457, 1469, 1469, 1484, 1486, 1507, 1508, 1558, 3038, 3040, 3044, 3067, 3112, 3129, 3130, 3130, 3135, 3143, 3145
Zero-point energy: 4.608 eV
Entropy at 298.15 K (vibrations below 60 cm^-1 counted as 60): 439.9 J/(mol K)
Rotational constants (GHz): 1.561, 0.987, 0.747

## CN(C)c1ccc(C=O)s1, C7H9NOS

Frequencies (harmonic, cm-1): 65, 90, 128, 154, 176, 184, 247, 262, 349, 363, 428, 476, 514, 602, 609, 680, 709, 766, 771, 890, 947, 1001, 1069, 1088, 1127, 1162, 1173, 1230, 1270, 1283, 1351, 1392, 1418, 1451, 1462, 1496, 1501, 1504, 1518, 1546, 1584, 1717, 2935, 2997, 3000, 3095, 3100, 3139, 3145, 3206, 3243
Zero-point energy: 4.068 eV
Entropy at 298.15 K (vibrations below 60 cm^-1 counted as 60): 418.4 J/(mol K)
Rotational constants (GHz): 2.898, 0.717, 0.581

## COC/C=C/CNC(C)=O, C7H13NO2

Frequencies (harmonic, cm-1): 11, 34, 45, 77, 86, 116, 156, 222, 238, 261, 328, 371, 429, 456, 502, 549, 617, 649, 824, 853, 964, 989, 1002, 1009, 1028, 1059, 1085, 1128, 1156, 1174, 1188, 1229, 1246, 1273, 1289, 1320, 1336, 1390, 1407, 1421, 1476, 1480, 1480, 1495, 1500, 1511, 1523, 1552, 1731, 1748, 2971, 2994, 3014, 3050, 3058, 3064, 3121, 3141, 3143, 3149, 3151, 3154, 3650
Zero-point energy: 5.373 eV
Entropy at 298.15 K (vibrations below 60 cm^-1 counted as 60): 465.8 J/(mol K)
Rotational constants (GHz): 3.373, 0.405, 0.389